Calculated isomers (gas phase, 298.15 K):

C7H13OP (±0.018 eV)

isomer: relative enthalpy (eV)
COCC1=C[C@H]1P(C)C: 2.496
C=CCO/C=C/P(C)C: 0.956
CP(C)/C=C/C=C/CO: 0.577
C=CCC(=O)CP(C)C: 0.000

C9H13NO3 (±0.02 eV)

C=C[C@H](OC/C=C/C(C)=O)C(N)=O: 1.980
CC#CCN(C)C(=O)CCC(=O)O: 1.692
CC(=O)N/C(=C\OC(C)=O)C1CC1: 1.505
CN(Cc1ccco1)C(=O)CCO: 1.469
C=C(C)C(=O)CCC(=O)NC(C)=O: 0.449
CC(=O)N[C@H]1CCC=C[C@H]1C(=O)O: 0.000

C6H8O4 (±0.009 eV)

CC(=O)/C=C/[C@H](O)C(=O)O: 0.107
CC(=O)/C=C\[C@H](O)C(=O)O: 0.000

C9H19BrN2 (±0.01 eV)

CN(C)[C@H]1CCCNCC[C@@H]1Br: 0.114
CN(C)[C@H]1CCCNCC[C@H]1Br: 0.000